Calculated positions (pm), relaxed molecules. Atoms in the order of the SMILES, hydrogens last

C[S@](=O)[C@H]1C=C(F)C1

Bonds of each atom but hydrogen, with their lengths:
C1: S2 179.6, H9 108.6, H10 108.8, H11 108.9
S2: C1 179.6, O3 148.1, C4 181.5
O3: S2 148.1
C4: S2 181.5, C5 151.4, C8 156.6, H12 109.0
C5: C4 151.4, C6 133.3, H13 107.7
C6: C5 133.3, F7 132.0, C8 149.5
F7: C6 132.0
C8: C4 156.6, C6 149.5, H14 108.7, H15 108.8

Double bonds: S2=O3, C5=C6

Angles: C1–S2–O3 107°, C1–S2–C4 96°, O3–S2–C4 107°, S2–C4–C5 117°, S2–C4–C8 110°, C5–C4–C8 88°, C4–C5–C6 91°, C5–C6–F7 133°, C5–C6–C8 98°, F7–C6–C8 129°, C4–C8–C6 83°

{"atoms": ["C", "S", "O", "C", "C", "C", "F", "C", "H", "H", "H", "H", "H", "H", "H"],
 "positions": [[117.2, 2.2, 200.7], [105.7, 99.6, 50.3], [-0.6, 200.2, 72.8], [34.1, -31.7, -52.6], [-104.0, -80.8, -14.7], [-155.0, -28.1, -126.0], [-276.7, -24.8, -176.9], [-28.9, 28.9, -182.5], [158.5, 67.1, 277.4], [17.2, -30.1, 229.0], [183.2, -82.8, 184.2], [111.6, -106.6, -69.0], [-143.4, -135.3, 69.4], [6.7, -15.3, -275.2], [-25.4, 137.6, -186.9]]}

Cc1ccc(C(C)C)s1

Bonds of each atom but hydrogen, with their lengths:
C1: C2 149.4, H10 108.7, H11 108.9, H12 109.1
C2: C1 149.4, C3 136.3, S9 172.6
C3: C2 136.3, C4 142.5, H13 108.1
C4: C3 142.5, C5 136.4, H14 108.1
C5: C4 136.4, C6 150.1, S9 172.9
C6: C5 150.1, C7 152.8, C8 152.8, H15 109.3
C7: C6 152.8, H16 109.1, H17 108.9, H18 109.0
C8: C6 152.8, H19 109.0, H20 108.8, H21 109.1
S9: C2 172.6, C5 172.9

Aromatic bonds: C2:C3, C2:S9, C3:C4, C4:C5, C5:S9

Angles: C1–C2–C3 128°, C1–C2–S9 121°, C3–C2–S9 110°, C2–C3–C4 113°, C3–C4–C5 113°, C4–C5–C6 128°, C4–C5–S9 110°, C6–C5–S9 122°, C5–C6–C7 112°, C5–C6–C8 112°, C7–C6–C8 111°, C2–S9–C5 93°

{"atoms": ["C", "C", "C", "C", "C", "C", "C", "C", "S", "H", "H", "H", "H", "H", "H", "H", "H", "H", "H", "H", "H"],
 "positions": [[-316.9, 142.7, 99.1], [-197.5, 55.5, 77.5], [-174.6, -70.0, 125.5], [-49.0, -123.7, 84.8], [23.1, -38.9, 6.0], [158.5, -61.6, -54.6], [261.6, 38.0, -1.8], [153.5, -58.2, -207.3], [-64.0, 108.5, -18.2], [-388.9, 90.6, 161.7], [-365.7, 167.9, 5.1], [-289.9, 236.0, 148.8], [-245.4, -122.4, 188.1], [-13.1, -221.8, 112.5], [188.3, -162.0, -23.3], [360.4, 15.8, -42.3], [267.0, 34.8, 106.9], [235.0, 139.5, -31.3], [251.0, -83.3, -249.1], [79.9, -128.6, -245.7], [126.5, 41.5, -242.4]]}

O=[N+]([O-])c1ccnc([SiH3])n1

Bonds of each atom but hydrogen, with their lengths:
O1: N2 121.2
N2: O1 121.2, O3 122.4, C4 149.3
O3: N2 122.4
C4: N2 149.3, C5 138.2, N10 131.0
C5: C4 138.2, C6 138.8, H11 107.6
C6: C5 138.8, N7 133.5, H12 108.1
N7: C6 133.5, C8 134.0
C8: N7 134.0, Si9 189.1, N10 134.7
Si9: C8 189.1, H13 147.3, H14 147.0, H15 147.1
N10: C4 131.0, C8 134.7

Double bond: O1=N2
Aromatic bonds: C4:C5, C4:N10, C5:C6, C6:N7, N7:C8, C8:N10

Angles: O1–N2–O3 126°, O1–N2–C4 118°, O3–N2–C4 116°, N2–C4–C5 119°, N2–C4–N10 116°, C5–C4–N10 125°, C4–C5–C6 114°, C5–C6–N7 123°, C6–N7–C8 117°, N7–C8–Si9 119°, N7–C8–N10 125°, Si9–C8–N10 116°, C4–N10–C8 116°

{"atoms": ["O", "N", "O", "C", "C", "C", "N", "C", "Si", "N", "H", "H", "H", "H", "H"],
 "positions": [[122.9, -12.2, -296.7], [141.9, -91.6, -207.1], [211.9, -191.8, -212.9], [74.6, -66.6, -76.2], [96.1, -155.1, 27.7], [29.4, -123.1, 145.2], [-49.0, -15.6, 156.6], [-61.7, 62.5, 48.4], [-170.9, 216.6, 57.7], [-1.3, 40.0, -69.9], [159.7, -241.2, 17.1], [38.9, -185.5, 233.0], [-276.9, 204.1, -43.8], [-228.4, 225.6, 192.7], [-87.1, 333.9, 28.2]]}

CC(C)[C@H]1CC=CC(=O)C1

Bonds of each atom but hydrogen, with their lengths:
C1: C2 152.7, H11 109.3, H12 108.8, H13 108.8
C2: C1 152.7, C3 152.7, C4 153.5, H14 109.6
C3: C2 152.7, H15 109.3, H16 109.0, H17 108.7
C4: C2 153.5, C5 152.8, C10 152.9, H18 109.8
C5: C4 152.8, C6 149.8, H19 108.9, H20 109.8
C6: C5 149.8, C7 133.8, H21 108.5
C7: C6 133.8, C8 147.3, H22 108.1
C8: C7 147.3, O9 121.6, C10 151.2
O9: C8 121.6
C10: C4 152.9, C8 151.2, H23 108.6, H24 109.7

Double bonds: C6=C7, C8=O9

Angles: C1–C2–C3 109°, C1–C2–C4 112°, C3–C2–C4 112°, C2–C4–C5 112°, C2–C4–C10 112°, C5–C4–C10 109°, C4–C5–C6 113°, C5–C6–C7 124°, C6–C7–C8 121°, C7–C8–O9 122°, C7–C8–C10 117°, O9–C8–C10 122°, C4–C10–C8 113°

{"atoms": ["C", "C", "C", "C", "C", "C", "C", "C", "O", "C", "H", "H", "H", "H", "H", "H", "H", "H", "H", "H", "H", "H", "H", "H"],
 "positions": [[98.8, 200.5, -109.8], [50.8, 56.0, -121.5], [-44.0, 44.2, -240.6], [-14.5, 6.6, 8.3], [-65.4, -137.0, -4.0], [-112.4, -193.7, 126.4], [-77.3, -144.3, 245.7], [17.3, -31.9, 256.7], [45.5, 17.3, 364.3], [80.2, 16.2, 127.9], [15.6, 266.1, -83.0], [176.7, 212.7, -34.9], [138.8, 234.9, -205.0], [137.9, -7.7, -140.4], [-135.2, 101.6, -222.2], [2.8, 84.4, -330.4], [-72.3, -58.7, -261.4], [-101.1, 70.9, 28.7], [-146.9, -142.9, -76.0], [14.7, -200.7, -43.9], [-179.0, -279.3, 122.1], [-114.8, -185.4, 338.4], [115.8, 117.3, 145.4], [167.9, -47.1, 109.3]]}

O=C=CBr

Bonds of each atom but hydrogen, with their lengths:
O1: C2 116.0
C2: O1 116.0, C3 131.3
C3: C2 131.3, Br4 188.0, H5 107.4
Br4: C3 188.0

Double bonds: O1=C2, C2=C3

Angles: O1–C2–C3 180°, C2–C3–Br4 119°

{"atoms": ["O", "C", "C", "Br", "H"],
 "positions": [[-2.0, 199.1, -31.0], [0.2, 86.2, -4.6], [2.8, -41.8, 24.7], [-16.0, -166.6, -114.6], [14.9, -76.8, 125.5]]}

C=C(CO/C=C/N)CC(=O)O

Bonds of each atom but hydrogen, with their lengths:
C1: C2 133.1, H12 108.1, H13 108.2
C2: C1 133.1, C3 149.8, C8 150.0
C3: C2 149.8, O4 142.4, H14 109.4, H15 109.3
O4: C3 142.4, C5 137.4
C5: O4 137.4, C6 133.2, H16 108.7
C6: C5 133.2, N7 140.7, H17 108.0
N7: C6 140.7, H18 100.8, H19 100.9
C8: C2 150.0, C9 150.6, H20 109.0, H21 109.1
C9: C8 150.6, O10 120.4, O11 134.9
O10: C9 120.4
O11: C9 134.9, H22 96.5

Double bonds: C1=C2, C5=C6, C9=O10

Angles: C1–C2–C3 121°, C1–C2–C8 122°, C3–C2–C8 117°, C2–C3–O4 108°, C3–O4–C5 112°, O4–C5–C6 121°, C5–C6–N7 125°, C2–C8–C9 114°, C8–C9–O10 127°, C8–C9–O11 111°, O10–C9–O11 122°

{"atoms": ["C", "C", "C", "O", "C", "C", "N", "C", "C", "O", "O", "H", "H", "H", "H", "H", "H", "H", "H", "H", "H", "H"],
 "positions": [[248.6, 165.8, -46.9], [127.1, 111.8, -52.9], [68.6, 38.9, 64.2], [8.5, -81.2, 16.8], [-68.4, -142.7, 112.6], [-61.0, -274.3, 131.6], [-150.6, -349.0, 210.2], [42.7, 119.9, -176.6], [-90.1, 187.7, -155.8], [-129.3, 239.4, -54.4], [-163.6, 185.2, -268.9], [310.1, 155.3, 41.4], [289.3, 222.3, -129.7], [-7.9, 100.9, 111.8], [146.2, 15.8, 137.6], [-138.9, -78.7, 165.1], [12.0, -331.9, 76.6], [-104.0, -417.7, 267.3], [-209.5, -291.2, 268.2], [95.2, 173.3, -255.8], [21.3, 19.8, -214.3], [-246.2, 230.7, -248.3]]}